Geometry (computed, gas phase, Å, at the energy minimum)

17
C6H8N2O
H 0.3490 -0.8299 2.2340
C 1.1613 0.8140 1.0607
H 0.1269 1.4434 -2.0685
C -0.0094 -0.0692 1.5388
N -1.0398 -1.1668 -1.8143
C 0.5771 0.8048 -1.3100
O -1.4536 -1.7316 0.3107
H -2.3420 -2.7555 -1.2579
H 0.0920 2.2239 0.0616
C -0.5792 -0.6780 0.3178
H -0.7568 0.5296 2.0651
H 1.4727 1.4829 1.8610
H 2.0103 0.1711 0.8218
C -1.6705 -1.9536 -1.0098
C -0.3305 -0.3272 -0.9575
H 1.5136 0.4264 -1.7261
N 0.8790 1.6157 -0.1272

Structure: c1nc2c(o1)CCNC2

23
C9H10O4
H 1.1005 0.2775 1.7419
C 2.3759 2.7208 -1.4525
C 3.3394 2.6282 -0.5074
O 3.0662 1.6090 0.3547
O -1.9735 -1.4513 0.0203
C 0.2674 -0.7919 0.1090
C -0.9354 -0.8167 0.6675
C 1.8991 1.0382 -0.0650
C -3.1956 -1.4116 0.6252
C 1.4174 -0.1064 0.7652
O 2.4521 -1.0691 0.9458
O -3.4063 -0.8451 1.6608
H 3.2641 -0.5910 1.1345
C 1.4333 1.6788 -1.1645
H -3.9317 -3.2312 -0.1716
H 0.4491 -1.2748 -0.8421
H 4.2408 3.1784 -0.3133
H -4.1659 -1.8410 -1.2201
H 0.5318 1.4408 -1.6997
H -5.1827 -2.0340 0.2349
H -1.1897 -0.3689 1.6163
H 2.3381 3.4361 -2.2540
C -4.1942 -2.1749 -0.1859

Structure: CC(=O)O/C=C/[C@@H](O)c1ccco1